Bond strengths of c1ccc(Cc2csc(C3CC3)n2)cc1 (computed, isolated molecules, 298.15 K, from a machine-learned potential, ±3 kJ/mol)

{"bond": "C-H", "radicals_formed": "[c]1sc(C2CC2)nc1Cc1ccccc1 + [H]", "bond_dissociation_enthalpy_kj_per_mol": 495.9}
{"bond": "C-C", "radicals_formed": "[c]1nc(Cc2ccccc2)cs1 + [CH]1CC1", "bond_dissociation_enthalpy_kj_per_mol": 476.1}
{"bond": "C-H", "radicals_formed": "[c]1ccc(Cc2csc(C3CC3)n2)cc1 + [H]", "bond_dissociation_enthalpy_kj_per_mol": 471.9}
{"bond": "C-H", "radicals_formed": "[c]1ccccc1Cc1csc(C2CC2)n1 + [H]", "bond_dissociation_enthalpy_kj_per_mol": 470.5}
{"bond": "C-H", "radicals_formed": "[c]1cccc(Cc2csc(C3CC3)n2)c1 + [H]", "bond_dissociation_enthalpy_kj_per_mol": 470.4}
{"bond": "C-H", "radicals_formed": "[CH]1CC1c1nc(Cc2ccccc2)cs1 + [H]", "bond_dissociation_enthalpy_kj_per_mol": 455.8}
{"bond": "C-H", "radicals_formed": "c1ccc(Cc2csc([C]3CC3)n2)cc1 + [H]", "bond_dissociation_enthalpy_kj_per_mol": 412.1}
{"bond": "C-C", "radicals_formed": "[CH2]c1ccccc1 + [c]1csc(C2CC2)n1", "bond_dissociation_enthalpy_kj_per_mol": 392.6}
{"bond": "C-C", "radicals_formed": "[c]1ccccc1 + [CH2]c1csc(C2CC2)n1", "bond_dissociation_enthalpy_kj_per_mol": 380.5}
{"bond": "C-H", "radicals_formed": "[CH](c1ccccc1)c1csc(C2CC2)n1 + [H]", "bond_dissociation_enthalpy_kj_per_mol": 337.9}